## Reaction energies (computed, gas phase, 298.15 K, ±3 kJ/mol)

| reaction | reaction enthalpy (kJ/mol) | Gibbs energy of reaction (kJ/mol) |
| --- | --- | --- |
| COC(=O)CNC(=O)COS(=O)(=O)O + O → COC(=O)CNC(=O)CO + O=S(=O)(O)O | 32 | 17 |
| COC(=O)CNC(=O)COS(=O)(=O)O + C → CCNC(=O)COS(=O)(=O)O + COC=O | 39 | 27 |
| COC(=O)CNC(=O)COS(=O)(=O)O + ClCl → COC(=O)CNC(=O)C(Cl)OS(=O)(=O)O + Cl | -107 | -106 |
| COC(=O)CNC(=O)COS(=O)(=O)O + O → COC(=O)CN + O=C(O)COS(=O)(=O)O | 41 | 29 |
| COC(=O)CNC(=O)CS + ClCl → O=C(CS)NCC(=O)OCCl + Cl | -116 | -110 |
| COC(=O)CNC(=O)CS + ClCl → COC(=O)CNC(=O)C(S)Cl + Cl | -105 | -99 |
| COC(=O)CNC(=O)CS + C → CNC(=O)CS + COC(C)=O | 14 | 0 |
| COC(=O)CNC(=O)CS + O → COC(=O)CN + O=C(O)CS | 34 | 25 |
| COC(=O)CNC(=O)CS(C)(=O)=O + ClCl → COC(=O)C(Cl)NC(=O)CS(C)(=O)=O + Cl | -98 | -99 |
| COC(=O)CNC(=O)CS(C)(=O)=O + C → CNC(=O)CS(C)(=O)=O + COC(C)=O | 21 | 2 |
| COC(=O)CNC(=O)CS(C)(=O)=O + C → COC(=O)CNC(C)=O + CS(C)(=O)=O | 18 | 2 |
| COC(=O)CNC(=O)CS(C)(=O)=O + O → COC(=O)CN + CS(=O)(=O)CC(=O)O | 48 | 34 |
| COCC(=O)NCC#N + O → COCC(=O)NCC(N)=O | -96 | -46 |
| COCC(=O)NCC#N + C → CCOC + N#CCNC=O | 39 | 31 |
| COCC(=O)NCC#N + C → CC(=O)NCC#N + COC | 24 | 15 |
| COCC(=O)NCC#N + ClCl → COC(Cl)C(=O)NCC#N + Cl | -124 | -120 |
| COCC(=O)NCC(C)(C)C + C → CC(C)C + CCNC(=O)COC | 25 | 15 |
| COCC(=O)NCC(C)(C)C + O → CC(C)(C)CN + COCC(=O)O | 46 | 39 |
| COCC(=O)NCC(C)(C)C + ClCl → CC(C)(C)CNC(=O)COCCl + Cl | -131 | -126 |
| COCC(=O)NCC(C)(C)C + C → CC(=O)NCC(C)(C)C + COC | 25 | 16 |
| COCC(=O)NCC(C)=O + C → CC(C)=O + CNC(=O)COC | 20 | 9 |
| COCC(=O)NCC(C)=O + CN → CN=C(C)CNC(=O)COC + O | -5 | 0 |
| COCC(=O)NCC(C)=O + O → CC(=O)CN + COCC(=O)O | 41 | 34 |
| COCC(=O)NCC(C)=O + ClCl → CC(=O)CNC(=O)COCCl + Cl | -131 | -127 |
| COCC(=O)NCC=O + CN → CN=CCNC(=O)COC + O | -17 | -11 |
| COCC(=O)NCC=O + ClCl → COCC(=O)NC(Cl)C=O + Cl | -119 | -116 |
| COCC(=O)NCC=O + CO → COCC(=O)NCC(O)OC | -51 | 2 |
| COCC(=O)NCC=O + ClCl → O=CCNC(=O)COCCl + Cl | -131 | -126 |
| COCC(=O)NCCc1ccccc1 + ClCl → COCC(=O)NCC(Cl)c1ccccc1 + Cl | -126 | -126 |
| COCC(=O)NCCc1ccccc1 + C → CCNC(=O)COC + Cc1ccccc1 | 16 | -3 |
| COCC(=O)NCCc1ccccc1 + C → CCOC + O=CNCCc1ccccc1 | 36 | 23 |
| COCC(=O)NCCc1ccccc1 + ClCl → COCC(=O)NCCc1cccc(Cl)c1 + Cl | -126 | -124 |
| COCC(=O)NCS + O → COCC(=O)O + NCS | 37 | 30 |
| COCC(=O)NCS + C → CC(=O)NCS + COC | 23 | 15 |
| COCC(=O)NCS + C → CCOC + O=CNCS | 37 | 29 |
| COCC(=O)NCS + ClCl → COC(Cl)C(=O)NCS + Cl | -126 | -122 |
| COCC(=O)NCSC + O → COCC(=O)O + CSCN | 38 | 32 |
| COCC(=O)NCSC + ClCl → COCC(=O)NCSCCl + Cl | -112 | -108 |
| COCC(=O)NCSC + C → COC + CSCNC(C)=O | 24 | 14 |
| COCC(=O)NCSC + OO → COCC(=O)NCS(C)=O + O | -220 | -213 |
| COCC(=O)NC[N+](=O)[O-] + C → CCOC + O=CNC[N+](=O)[O-] | 40 | 29 |
| COCC(=O)NC[N+](=O)[O-] + ClCl → COC(Cl)C(=O)NC[N+](=O)[O-] + Cl | -120 | -119 |
| COCC(=O)NC[N+](=O)[O-] + O → COCC(=O)O + NC[N+](=O)[O-] | 31 | 22 |
| COCC(=O)NC[N+](=O)[O-] + ClCl → O=C(COCCl)NC[N+](=O)[O-] + Cl | -128 | -125 |
| COCNC(=O)CC#N + O → COCN + N#CCC(=O)O | 32 | 25 |
| COCNC(=O)CC#N + C → CC#N + COCNC(C)=O | 0 | -8 |
| COCNC(=O)CC#N + ClCl → COCNC(=O)C(Cl)C#N + Cl | -84 | -81 |
| COCNC(=O)CC#N + ClCl → N#CCC(=O)NCOCCl + Cl | -132 | -127 |